**Enthalpies of isomers, calculated (gas phase, 298.15 K, machine-learned potential, ±0.2 kcal/mol)**

C15H24N4O3Si:

| isomer | relative enthalpy (kcal/mol) |
| --- | --- |
| CC[C@H]1CNC[C@H]1[Si](C)(C)[C@H](C#N)C(=O)CCOc1nnco1 | 4.9 |
| CC[C@H]1CNC[C@H]1[Si](C)(C)[C@@H](C#N)C(=O)CCOc1nnco1 | 2.8 |
| CC[C@H]1CNC[C@@H]1[Si](C)(C)[C@@H](C#N)C(=O)CCOc1nnco1 | 0.8 |
| CC[C@H]1CNC[C@@H]1[Si](C)(C)[C@H](C#N)C(=O)CCOc1nnco1 | 0.0 |

C4H8FNOSi:

| isomer | relative enthalpy (kcal/mol) |
| --- | --- |
| O=C(C[SiH3])/N=C\CF | 0.8 |
| O=C(C[SiH3])/N=C/CF | 0.0 |

C10H17N:

| isomer | relative enthalpy (kcal/mol) |
| --- | --- |
| NC[C@H]1CCC=C[C@H]1C1CC1 | 0.1 |
| NC[C@H]1CCC=C[C@@H]1C1CC1 | 0.0 |